# Reaction enthalpies from bond strengths, calculated (gas phase, 298.15 K, bond dissociation enthalpies in kJ/mol, ±3 kJ/mol)

c1cc(CNC23CCCNC2CCN3)ccn1 + hydrogen chloride (Cl) -> Clc1cnccc1CNC12CCCNC1CCN2 + hydrogen ([H][H]); broken C-H in c1cc(CNC23CCCNC2CCN3)ccn1 470.5, Cl-H in hydrogen chloride (Cl) 431.1; formed C-Cl in Clc1cnccc1CNC12CCCNC1CCN2 399.5, H-H in hydrogen ([H][H]) 435.4; ΔH 901.6 - 834.9 = 66.7 kJ/mol